Acidities of C=CC(C)(C)CN, computed (gas phase, 298.15 K, ±0.4 kcal/mol)

ion formed: atom, deprotonation enthalpy (kcal/mol)
- C=CC(C)(C)C[NH-]: N, 392.0